Calculated effects of one substituent (isolated molecules, 298.15 K, from a machine-learned potential, ±2 kJ/mol)

Bond dissociation enthalpy

substituent	molecule	product	bond dissociation enthalpy (kJ/mol)
2-thienyl	C=CCOCOCc1cccs1	[CH2]C=C + [O]COCc1cccs1	290
acetoxy	C=CCOCOCOC(C)=O	[CH2]C=C + CC(=O)OCOC[O]	290
mercapto	C=CCOCOCS	[CH2]C=C + [O]COCS	291
methylsulfonyl	C=CCOCOCS(C)(=O)=O	[CH2]C=C + CS(=O)(=O)COC[O]	292
ethynyl	C#CCOCOCC=C	C#CCOC[O] + [CH2]C=C	292
H	C=CCOCOC	[CH2]C=C + COC[O]	292
2-furyl	C=CCOCOCc1ccco1	[CH2]C=C + [O]COCc1ccco1	293
difluoromethyl	C=CCOCOCC(F)F	[CH2]C=C + [O]COCC(F)F	293

substituent	molecule	product	bond dissociation enthalpy (kJ/mol)
phenyl	O=P(O)(O)Oc1ccc(-c2ccccc2)cc1	O=P(O)(O)Oc1[c]cc(-c2ccccc2)cc1 + [H]	481
methoxycarbonyl	COC(=O)c1ccc(OP(=O)(O)O)cc1	COC(=O)c1c[c]c(OP(=O)(O)O)cc1 + [H]	481
formyl	O=Cc1ccc(OP(=O)(O)O)cc1	O=Cc1c[c]c(OP(=O)(O)O)cc1 + [H]	481
carboxy	O=C(O)c1ccc(OP(=O)(O)O)cc1	O=C(O)c1c[c]c(OP(=O)(O)O)cc1 + [H]	482
H	O=P(O)(O)Oc1ccccc1	O=P(O)(O)Oc1[c]cccc1 + [H]	482
chloro	O=P(O)(O)Oc1ccc(Cl)cc1	O=P(O)(O)Oc1[c]cc(Cl)cc1 + [H]	483
trifluoromethyl	O=P(O)(O)Oc1ccc(C(F)(F)F)cc1	O=P(O)(O)Oc1[c]cc(C(F)(F)F)cc1 + [H]	483

Deprotonation enthalpy

substituent	molecule	product	deprotonation enthalpy (kJ/mol)
cyanomethyl	N#CCCC(N)c1ccc(F)cc1	N#CCCC([NH-])c1ccc(F)cc1	1565
formyl	NC(CC=O)c1ccc(F)cc1	[NH-]C(CC=O)c1ccc(F)cc1	1581
allyl	C=CCCC(N)c1ccc(F)cc1	C=CCCC([NH-])c1ccc(F)cc1	1599
cyclobutyl	NC(CC1CCC1)c1ccc(F)cc1	[NH-]C(CC1CCC1)c1ccc(F)cc1	1607
ethyl	CCCC(N)c1ccc(F)cc1	CCCC([NH-])c1ccc(F)cc1	1614
H	CC(N)c1ccc(F)cc1	CC([NH-])c1ccc(F)cc1	1614